**Calculated bond dissociation enthalpies (gas phase, 298.15 K, ±2 kJ/mol)**

CS(=O)(=O)CS(=O)(=O)NCCO

bond: radicals formed, bond dissociation enthalpy (kJ/mol)
C-S: C[S](=O)=O + [CH2]S(=O)(=O)NCCO, 300.9
C-S: methyl radical ([CH3]) + O=[S](=O)CS(=O)(=O)NCCO, 308.7
C-S: [CH2]S(C)(=O)=O + O=[S](=O)NCCO, 312.7
N-S: CS(=O)(=O)C[S](=O)=O + [NH]CCO, 330.1
C-C: [CH2]NS(=O)(=O)CS(C)(=O)=O + [CH2]O, 348.7
C-H: CS(=O)(=O)CS(=O)(=O)N[CH]CO + hydrogen atom ([H]), 390.8
C-N: CS(=O)(=O)CS([NH])(=O)=O + [CH2]CO, 394.0
C-H: CS(=O)(=O)CS(=O)(=O)NC[CH]O + hydrogen atom ([H]), 395.6
C-O: [CH2]CNS(=O)(=O)CS(C)(=O)=O + hydroxyl radical ([OH]), 399.3
N-H: CS(=O)(=O)CS(=O)(=O)[N]CCO + hydrogen atom ([H]), 428.8
C-H: CS(=O)(=O)[CH]S(=O)(=O)NCCO + hydrogen atom ([H]), 431.2
C-H: [CH2]S(=O)(=O)CS(=O)(=O)NCCO + hydrogen atom ([H]), 438.9
O-H: CS(=O)(=O)CS(=O)(=O)NCC[O] + hydrogen atom ([H]), 452.5

CS(=O)(=O)CS(=O)(=O)NCCc1ccccc1

C-S: C[S](=O)=O + [CH2]S(=O)(=O)NCCc1ccccc1, 303.4
C-C: [CH2]NS(=O)(=O)CS(C)(=O)=O + benzyl radical ([CH2]c1ccccc1), 312.9
C-S: [CH2]S(C)(=O)=O + O=[S](=O)NCCc1ccccc1, 315.3
C-S: methyl radical ([CH3]) + O=[S](=O)CS(=O)(=O)NCCc1ccccc1, 315.7
N-S: CS(=O)(=O)C[S](=O)=O + [NH]CCc1ccccc1, 339.3
C-H: CS(=O)(=O)CS(=O)(=O)NC[CH]c1ccccc1 + hydrogen atom ([H]), 388.6
C-H: CS(=O)(=O)CS(=O)(=O)N[CH]Cc1ccccc1 + hydrogen atom ([H]), 395.6
C-N: CS(=O)(=O)CS([NH])(=O)=O + [CH2]Cc1ccccc1, 397.4
C-H: [CH2]S(=O)(=O)CS(=O)(=O)NCCc1ccccc1 + hydrogen atom ([H]), 430.3
C-H: CS(=O)(=O)[CH]S(=O)(=O)NCCc1ccccc1 + hydrogen atom ([H]), 430.5
C-C: [CH2]CNS(=O)(=O)CS(C)(=O)=O + phenyl radical ([c]1ccccc1), 437.5
N-H: CS(=O)(=O)CS(=O)(=O)[N]CCc1ccccc1 + hydrogen atom ([H]), 439.6
C-H: CS(=O)(=O)CS(=O)(=O)NCCc1c[c]ccc1 + hydrogen atom ([H]), 471.8
C-H: CS(=O)(=O)CS(=O)(=O)NCCc1[c]cccc1 + hydrogen atom ([H]), 472.2
C-H: CS(=O)(=O)CS(=O)(=O)NCCc1cc[c]cc1 + hydrogen atom ([H]), 473.0

CS(=O)(=O)CS(=O)(=O)NCCl

C-S: C[S](=O)=O + [CH2]S(=O)(=O)NCCl, 301.7
C-S: methyl radical ([CH3]) + O=[S](=O)CS(=O)(=O)NCCl, 316.0
C-S: [CH2]S(C)(=O)=O + O=[S](=O)NCCl, 319.6
N-S: CS(=O)(=O)C[S](=O)=O + [NH]CCl, 333.6
C-Cl: [CH2]NS(=O)(=O)CS(C)(=O)=O + chlorine atom ([Cl]), 338.4
C-N: CS(=O)(=O)CS([NH])(=O)=O + [CH2]Cl, 386.4
C-H: CS(=O)(=O)CS(=O)(=O)N[CH]Cl + hydrogen atom ([H]), 411.1
C-H: CS(=O)(=O)[CH]S(=O)(=O)NCCl + hydrogen atom ([H]), 432.3
C-H: [CH2]S(=O)(=O)CS(=O)(=O)NCCl + hydrogen atom ([H]), 439.0
N-H: CS(=O)(=O)CS(=O)(=O)[N]CCl + hydrogen atom ([H]), 462.0

CS(=O)(=O)CS(=O)(=O)NCF

C-S: C[S](=O)=O + [CH2]S(=O)(=O)NCF, 301.9
C-S: methyl radical ([CH3]) + O=[S](=O)CS(=O)(=O)NCF, 315.9
C-S: [CH2]S(C)(=O)=O + O=[S](=O)NCF, 320.7
N-S: CS(=O)(=O)C[S](=O)=O + [NH]CF, 333.8
C-N: CS(=O)(=O)CS([NH])(=O)=O + [CH2]F, 414.5
C-H: CS(=O)(=O)CS(=O)(=O)N[CH]F + hydrogen atom ([H]), 425.1
C-H: CS(=O)(=O)[CH]S(=O)(=O)NCF + hydrogen atom ([H]), 435.1
C-H: [CH2]S(=O)(=O)CS(=O)(=O)NCF + hydrogen atom ([H]), 439.0
N-H: CS(=O)(=O)CS(=O)(=O)[N]CF + hydrogen atom ([H]), 463.2
C-F: [CH2]NS(=O)(=O)CS(C)(=O)=O + fluorine atom ([F]), 470.4

CS(=O)(=O)CS(=O)(=O)NC[N+](=O)[O-]

C-N: [CH2]NS(=O)(=O)CS(C)(=O)=O + O=[N+][O-], 236.6
C-S: C[S](=O)=O + [CH2]S(=O)(=O)NC[N+](=O)[O-], 301.1
C-S: methyl radical ([CH3]) + O=[N+]([O-])CNS(=O)(=O)C[S](=O)=O, 316.3
C-S: [CH2]S(C)(=O)=O + O=[N+]([O-])CN[S](=O)=O, 320.0
N-S: CS(=O)(=O)C[S](=O)=O + [NH]C[N+](=O)[O-], 326.8
C-N: CS(=O)(=O)CS([NH])(=O)=O + [CH2][N+](=O)[O-], 389.1
C-H: CS(=O)(=O)CS(=O)(=O)N[CH][N+](=O)[O-] + hydrogen atom ([H]), 390.6
C-H: CS(=O)(=O)[CH]S(=O)(=O)NC[N+](=O)[O-] + hydrogen atom ([H]), 432.5
C-H: [CH2]S(=O)(=O)CS(=O)(=O)NC[N+](=O)[O-] + hydrogen atom ([H]), 439.1
N-H: CS(=O)(=O)CS(=O)(=O)[N]C[N+](=O)[O-] + hydrogen atom ([H]), 467.9

CS(=O)(=O)NCC(F)(F)F

N-S: C[S](=O)=O + [NH]CC(F)(F)F, 314.4
C-S: methyl radical ([CH3]) + O=[S](=O)NCC(F)(F)F, 316.3
C-N: CS([NH])(=O)=O + [CH2]C(F)(F)F, 371.6
C-C: [CH2]NS(C)(=O)=O + F[C](F)F, 394.0
C-H: CS(=O)(=O)N[CH]C(F)(F)F + hydrogen atom ([H]), 404.2
N-H: CS(=O)(=O)[N]CC(F)(F)F + hydrogen atom ([H]), 425.4
C-H: [CH2]S(=O)(=O)NCC(F)(F)F + hydrogen atom ([H]), 435.3
C-F: CS(=O)(=O)NC[C](F)F + fluorine atom ([F]), 536.7